Calculated heats of reaction (isolated molecules, 298.15 K, machine-learned potential, ±0.7 kcal/mol)

reaction	type	reaction enthalpy (kcal/mol)	ΔG (kcal/mol)	log10 K
CCc1cnc(C2CC2)nc1Cl + hydrogen chloride, Cl = CCc1cnc(C2CC2)nc1 + chlorine, ClCl	reverse of the chlorination of the aromatic ring	32.0	31.1	-22.8
CCc1cnc(C2CC2Cl)nc1 + hydrogen chloride, Cl = CCc1cnc(C2CC2)nc1 + chlorine, ClCl	reverse of the chlorination of a saturated carbon	28.1	27.6	-20.2